## Proton affinities (computed, isolated molecules, 298.15 K, ±2 kJ/mol)

### C=CNC(S)C(=O)O

ion formed: atom, proton affinity (kJ/mol)
C=C[NH2+]C(S)C(=O)O: N, 874
C=CNC(S)C(O)=[OH+]: O, 818

### CC#CC(NC)C(=O)O

CC#CC([NH2+]C)C(=O)O: N, 935

### CC#CC(Nc1ccc(F)cc1)C(=O)O

CC#CC([NH2+]c1ccc(F)cc1)C(=O)O: N, 919

### CC#CNC(C(=O)O)S(C)=O

CC#CNC(C(=O)O)S(C)=[OH+]: O, 878
CC#C[NH2+]C(C(=O)O)S(C)=O: N, 862

### CC#CNC(C(=O)O)[N+](=O)[O-]

CC#C[NH2+]C(C(=O)O)[N+](=O)[O-]: N, 806
CC#CNC(C(O)=[OH+])[N+](=O)[O-]: O, 789
CC#CNC(C(=O)[OH2+])[N+](=O)[O-]: O, 703

### CC(=O)C(N)C(=O)O

CC(=O)C([NH3+])C(=O)O: N, 898
CC(=O)C(N)C(O)=[OH+]: O, 836